# Vibrations (computed, gas phase, harmonic)

## CCO[C@H](Cl)[P@@](C)CC[P@@](C)Nc1nnn(C(F)F)n1, C9H18ClF2N5OP2

Harmonic vibrations (cm^-1): 10, 13, 19, 24, 54, 64, 69, 74, 89, 102, 108, 123, 143, 173, 178, 188, 192, 201, 216, 246, 261, 271, 298, 310, 344, 351, 365, 376, 398, 449, 459, 493, 502, 619, 660, 679, 690, 706, 713, 724, 737, 752, 772, 791, 825, 852, 875, 894, 898, 905, 912, 920, 945, 1011, 1055, 1063, 1108, 1116, 1141, 1156, 1156, 1160, 1187, 1198, 1229, 1233, 1258, 1305, 1306, 1308, 1319, 1321, 1324, 1337, 1389, 1406, 1420, 1438, 1450, 1460, 1461, 1467, 1472, 1478, 1480, 1493, 1509, 1510, 1530, 1600, 3014, 3018, 3030, 3032, 3037, 3045, 3051, 3073, 3079, 3103, 3124, 3124, 3126, 3133, 3137, 3142, 3158, 3634
Zero-point energy: 182.9 kcal/mol
Entropy at 298.15 K (vibrations below 60 cm^-1 counted as 60): 690.5 J/(mol K)
Rotational constants (GHz): 0.395, 0.127, 0.117

## CCO[C@](F)(C[C@H](Cl)CCOCO)Oc1cc(S)nnn1, C11H17ClFN3O4S

Harmonic vibrations (cm^-1): 11, 18, 34, 45, 50, 67, 76, 77, 94, 128, 133, 140, 172, 173, 204, 228, 230, 250, 259, 286, 308, 327, 340, 354, 360, 371, 404, 437, 443, 448, 467, 591, 595, 618, 635, 658, 683, 728, 775, 784, 810, 824, 836, 853, 883, 913, 921, 948, 979, 983, 1000, 1010, 1040, 1048, 1049, 1069, 1083, 1103, 1116, 1131, 1142, 1158, 1174, 1192, 1233, 1253, 1264, 1285, 1291, 1308, 1320, 1329, 1337, 1376, 1391, 1392, 1404, 1410, 1421, 1428, 1442, 1448, 1479, 1490, 1494, 1509, 1525, 1528, 1534, 1546, 1601, 2707, 3045, 3051, 3053, 3054, 3063, 3090, 3094, 3104, 3120, 3121, 3134, 3136, 3143, 3155, 3219, 3832
Zero-point energy: 183.6 kcal/mol
Entropy at 298.15 K (vibrations below 60 cm^-1 counted as 60): 663.2 J/(mol K)
Rotational constants (GHz): 0.399, 0.120, 0.110